# Conformers, computed (isolated molecules, atoms numbered as in the SMILES, hydrogens last, ±0.4 kJ/mol)

## C[C@@H](C[C@@H]1N[C@@H](C=O)C[C@H]2[C@@H]1SC[C@H]2C(C)(C)C)n1cncn1

conformer,shape,energy above the lowest (kJ/mol)
1,C1-C2-C3-C4 180°; C2-C3-C4-N5 -176°; N5-C6-C7-O8 146°; C13-C14-C15-C16 172°; C1-C2-N19-C20 -46°; C3 on C4 equatorial; C7 on C6 axial; C14 on C10 equatorial; S12 on C11 axial,0.0
2,C1-C2-C3-C4 -63°; C2-C3-C4-N5 -58°; N5-C6-C7-O8 143°; C13-C14-C15-C16 48°; C1-C2-N19-C20 118°; C3 on C4 equatorial; C7 on C6 axial; C14 on C10 equatorial; S12 on C11 axial,2.4
3,C1-C2-C3-C4 -166°; C2-C3-C4-N5 -61°; N5-C6-C7-O8 142°; C13-C14-C15-C16 -71°; C1-C2-N19-C20 114°; C3 on C4 equatorial; C7 on C6 axial; C14 on C10 equatorial; S12 on C11 axial,4.0
4,C1-C2-C3-C4 -60°; C2-C3-C4-N5 -58°; N5-C6-C7-O8 1°; C13-C14-C15-C16 48°; C1-C2-N19-C20 116°; C3 on C4 equatorial; C7 on C6 axial; C14 on C10 equatorial; S12 on C11 axial,8.9
5,C1-C2-C3-C4 -177°; C2-C3-C4-N5 179°; N5-C6-C7-O8 144°; C13-C14-C15-C16 171°; C1-C2-N19-C20 -42°; C3 on C4 equatorial; C7 on C6 axial; C14 on C10 equatorial; S12 on C11 axial,13.3

## C[C@@H](C[C@@H]1N[C@H](C=O)C[C@H]2[C@H]1SC[C@H]2C(C)(C)C)n1cncn1

conformer,shape,energy above the lowest (kJ/mol)
1,C1-C2-C3-C4 -179°; C2-C3-C4-N5 39°; N5-C6-C7-O8 13°; C13-C14-C15-C16 -53°; C1-C2-N19-C20 126°; C3 on C4 equatorial; C7 on C6 equatorial; C14 on C10 equatorial; S12 on C11 equatorial,0.0
2,C1-C2-C3-C4 176°; C2-C3-C4-N5 -160°; N5-C6-C7-O8 150°; C13-C14-C15-C16 -48°; C1-C2-N19-C20 118°; C3 on C4 equatorial; C7 on C6 equatorial; C14 on C10 equatorial; S12 on C11 equatorial,3.9
3,C1-C2-C3-C4 -61°; C2-C3-C4-N5 -55°; N5-C6-C7-O8 -17°; C13-C14-C15-C16 -165°; C1-C2-N19-C20 120°; C3 on C4 equatorial; C7 on C6 equatorial; C14 on C10 equatorial; S12 on C11 equatorial,5.3
4,C1-C2-C3-C4 -172°; C2-C3-C4-N5 -65°; N5-C6-C7-O8 -19°; C13-C14-C15-C16 74°; C1-C2-N19-C20 117°; C3 on C4 equatorial; C7 on C6 equatorial; C14 on C10 equatorial; S12 on C11 equatorial,6.4
5,C1-C2-C3-C4 178°; C2-C3-C4-N5 -160°; N5-C6-C7-O8 -19°; C13-C14-C15-C16 -163°; C1-C2-N19-C20 121°; C3 on C4 equatorial; C7 on C6 equatorial; C14 on C10 equatorial; S12 on C11 equatorial,6.9